# Tree of single atoms of Cl, Na and O, Na4Cl4O4, computed

Start (Å):
O (0.02, 0.02, 0.02); Na (-0.05, 1.93, 0.01); Cl (-0.00, 3.87, 0.00); O (0.06, 5.80, 0.04); Na (0.03, 7.68, -0.02); Cl (0.03, 9.67, 0.10); O (-4.11, 4.16, -0.08); Na (-2.17, 3.38, -0.07); Cl (2.06, 3.47, 0.03); O (4.08, 4.02, -0.03); Na (-2.81, 7.59, 0.08); Cl (2.75, 7.55, 0.01)

Relaxed: Na4Cl4O4
Energy released: 1323 kJ/mol, ±2%

Heated to 2200 K, 1.5 ps at each temperature: Na4Cl3O, O2 (oxygen) and ClO